## Calculated proton affinities of COC(=O)C(=O)C1CO1 (isolated molecules, 298.15 K, machine-learned potential, ±0.02 eV)

ion formed	atom	proton affinity (eV)
COC(=[OH+])C(=O)C1CO1	O	8.493
COC(=O)C(=[OH+])C1CO1	O	8.201
COC(=O)C(=O)C1C[OH+]1	O	8.133
C[OH+]C(=O)C(=O)C1CO1	O	7.600